## Computed conformers of CN(C)/C=C(/CC#N)C1CC1 (isolated molecules, atoms numbered as in the SMILES, hydrogens last, ±0.4 kJ/mol)

conformer	shape	energy above the lowest (kJ/mol)
1	C1-N2-C4-C5 -176°; C4-C5-C6-C7 117°; C4-C5-C9-C10 42°	0.00
2	C1-N2-C4-C5 -53°; C4-C5-C6-C7 1°; C4-C5-C9-C10 -42°	0.04
3	C1-N2-C4-C5 -147°; C4-C5-C6-C7 113°; C4-C5-C9-C10 54°	5.20